**Geometry of NCCNS(=O)(=O)c1cccc(N)c1, C8H13N3O2S, computed (isolated molecules, Å, at the energy minimum)**

27
NCCNS(=O)(=O)c1cccc(N)c1 C8H13N3O2S
H 3.1111 2.1771 0.3246
C -1.3322 -1.7254 -1.3244
O -0.1301 -3.0482 1.1113
H -2.3638 -0.7421 0.1747
H -2.1204 -2.2346 -1.8819
C 2.6481 0.0874 0.2008
H -2.9065 0.2475 -2.5076
H -0.1912 0.0890 -1.4581
N -2.1923 0.4901 -1.8335
C -1.0270 -0.3833 -1.9733
C 0.5169 -0.5571 1.0571
N 0.8927 3.0874 1.4529
O -1.4705 -1.4338 2.4654
H -0.4596 -2.3763 -1.3305
C 2.3810 1.4064 0.5355
H 3.5925 -0.1619 -0.2619
H 1.7040 3.6620 1.6068
H 0.2079 3.2146 2.1791
C 1.1757 1.7556 1.1560
C 1.7170 -0.9155 0.4569
S -0.7460 -1.7733 1.2844
H -0.7001 0.9942 1.8982
H -0.7240 -0.5520 -3.0115
H -1.9416 1.4536 -2.0027
H 1.9101 -1.9492 0.2138
N -1.7904 -1.5696 0.0534
C 0.2386 0.7572 1.4145

Rotational constants (GHz): 0.796, 0.505, 0.426